## Bonds broken and formed (computed, gas phase, 298.15 K, bond dissociation enthalpies in kJ/mol, from a machine-learned potential, ±2 kJ/mol)

O=C(O)CC(O)S + water (O) → O=C(O)CO + OCS; broken C-C in O=C(O)CC(O)S 338.6, O-H in water (O) 496.4; formed C-O in O=C(O)CO 379.1, C-H in OCS 388.5; ΔH 835.0 - 767.6 = 67.4 kJ/mol

CC(C)CCC1CC1 + hydrogen chloride (Cl) → CC(C)CCl + methylcyclopropane (CC1CC1); broken C-C in CC(C)CCC1CC1 359.7, Cl-H in hydrogen chloride (Cl) 431.1; formed C-Cl in CC(C)CCl 357.7, C-H in methylcyclopropane (CC1CC1) 412.2; ΔH 790.8 - 769.9 = 20.9 kJ/mol

COCCC(CC1CC1)C1CC1 + hydrogen bromide (Br) → COCCC(Br)C1CC1 + methylcyclopropane (CC1CC1); broken C-C in COCCC(CC1CC1)C1CC1 347.4, Br-H in hydrogen bromide (Br) 364.7; formed C-Br in COCCC(Br)C1CC1 296.8, C-H in methylcyclopropane (CC1CC1) 412.2; ΔH 712.1 - 709.0 = 3.1 kJ/mol